Isomers (calculated, gas phase, 298.15 K)

**C6H10S (±0.007 eV)**

| isomer | relative enthalpy (eV) |
| --- | --- |
| C=C(/C=C\C)SC | 0.095 |
| C=C(/C=C/C)SC | 0.000 |

**C12H13N5O2S (±0.04 eV)**

| isomer | relative enthalpy (eV) |
| --- | --- |
| NS(=O)(=O)[C@@H](c1ccccn1)c1cnnc2c1NCC2 | 0.000 |
| C=Cc1ccc(N(C)c2cnc(S(C)(=O)=O)nn2)cn1 | 1.661 |
| N#Cc1nnc(/C=C(\NO)[C@@]23C[C@]2(C=O)CCCN3)s1 | 3.047 |
| O=C(c1nnccc1NCc1cn[nH]c1)[C@@H]1CSCO1 | 1.139 |
| N#C[C@@H](CCc1coc(N)c1O)n1nnc2c1CCS2 | 1.306 |
| NCc1cccc(C(=O)CC(=O)c2cc(NN)sn2)n1 | 0.278 |

**C18H31ClN2O3 (±0.015 eV)**

| isomer | relative enthalpy (eV) |
| --- | --- |
| CC(C)(C)C1(O[C@@]2(Cl)N[C@H]3CCC[C@@H](O)[C@@H](C(N)=O)[C@@H]32)CCCC1 | 0.000 |
| CC(C)(C)C1(O[C@@]2(Cl)N[C@@H]3CCC[C@@H](O)[C@@H](C(N)=O)[C@@H]32)CCCC1 | 0.050 |
| CC(C)(C)C1(O[C@@]2(Cl)N[C@H]3CCC[C@@H](O)[C@@H](C(N)=O)[C@H]32)CCCC1 | 0.153 |
| CC(C)(C)C1(O[C@@]2(Cl)N[C@H]3CCC[C@@H](O)[C@H](C(N)=O)[C@@H]32)CCCC1 | 0.360 |

**C9H11NO3S (±0.01 eV)**

| isomer | relative enthalpy (eV) |
| --- | --- |
| COCCC(=O)O/N=C/c1cccs1 | 0.017 |
| COCCC(=O)O/N=C\c1cccs1 | 0.000 |